# Conformers of N#Cc1cccc(C(=O)Nc2cccnc2)c1 (calculated, gas phase, atoms numbered as in the SMILES, hydrogens last, machine-learned potential, ±0.1 kcal/mol)

{"conformer": "1", "shape": "C6-C7-C8-O9 -26°; C7-C8-N10-C11 -180°; C8-N10-C11-C12 -12°", "energy_above_the_lowest_kcal_per_mol": 0.00}
{"conformer": "2", "shape": "C6-C7-C8-O9 152°; C7-C8-N10-C11 -179°; C8-N10-C11-C12 -11°", "energy_above_the_lowest_kcal_per_mol": 0.25}
{"conformer": "3", "shape": "C6-C7-C8-O9 25°; C7-C8-N10-C11 179°; C8-N10-C11-C12 -168°", "energy_above_the_lowest_kcal_per_mol": 1.24}
{"conformer": "4", "shape": "C6-C7-C8-O9 -153°; C7-C8-N10-C11 179°; C8-N10-C11-C12 -168°", "energy_above_the_lowest_kcal_per_mol": 1.69}
{"conformer": "5", "shape": "C6-C7-C8-O9 -140°; C7-C8-N10-C11 24°; C8-N10-C11-C12 36°", "energy_above_the_lowest_kcal_per_mol": 3.60}